## Conformers of FC(F)(F)[C@H]1C[C@H](c2ccccc2)CO1 (calculated, gas phase, atoms numbered as in the SMILES, hydrogens last, from a machine-learned potential, ±0.4 kJ/mol)

conformer	shape	ΔE (kJ/mol)
1	F1-C2-C5-C6 60°; C6-C7-C8-C9 -85°	0.0
2	F1-C2-C5-C6 66°; C6-C7-C8-C9 -59°	0.1
3	F1-C2-C5-C6 -53°; C6-C7-C8-C9 17°	4.1